Conformers (calculated, gas phase, atoms numbered as in the SMILES, hydrogens last, ±0.4 kJ/mol)

O=C(Nc1ccsc1)[C@]1(S)C[C@@H]2CCC[C@@H]2CO1

conformer,shape,relative energy (kJ/mol)
1,O1-C2-N3-C4 -1°; C2-N3-C4-C5 -4°; O1-C2-C9-S10 66°; C2-C9-S10-H23 -45°; C2 on C9 equatorial; S10 on C9 axial; C13 on C12 equatorial; C15 on C16 axial; hydrogen bond N3-H···O18 2.00 Å,0.00
2,O1-C2-N3-C4 1°; C2-N3-C4-C5 176°; O1-C2-C9-S10 85°; C2-C9-S10-H23 -147°; C2 on C9 equatorial; S10 on C9 axial; C13 on C12 equatorial; C15 on C16 axial,2.12
3,O1-C2-N3-C4 -2°; C2-N3-C4-C5 -178°; O1-C2-C9-S10 68°; C2-C9-S10-H23 -50°; hydrogen bond N3-H···O18 2.03 Å,2.92
4,O1-C2-N3-C4 -2°; C2-N3-C4-C5 -178°; O1-C2-C9-S10 69°; C2-C9-S10-H23 -47°; hydrogen bond N3-H···O18 2.04 Å,3.93
5,O1-C2-N3-C4 0°; C2-N3-C4-C5 -180°; O1-C2-C9-S10 77°; C2-C9-S10-H23 -64°,6.67

O=C(Nc1ccsc1)[C@H]1CCCCN1

conformer,shape,relative energy (kJ/mol)
1,O1-C2-N3-C4 1°; C2-N3-C4-C5 177°; O1-C2-C9-C10 29°; C2 on C9 equatorial,0.00
2,O1-C2-N3-C4 0°; C2-N3-C4-C5 -1°; O1-C2-C9-C10 30°; C2 on C9 equatorial; hydrogen bond N3-H···N14 2.12 Å,4.47
3,O1-C2-N3-C4 1°; C2-N3-C4-C5 178°; O1-C2-C9-C10 41°; hydrogen bond N3-H···N14 2.07 Å,16.03
4,O1-C2-N3-C4 0°; C2-N3-C4-C5 -180°; O1-C2-C9-C10 70°; hydrogen bond N3-H···N14 2.08 Å,18.14
5,O1-C2-N3-C4 1°; C2-N3-C4-C5 -1°; O1-C2-C9-C10 41°; hydrogen bond N3-H···N14 2.06 Å,20.41

O=C(Nc1ccsc1)[C@H]1COC[C@H]2NCC[C@@H]2C1

conformer,shape,relative energy (kJ/mol)
1,O1-C2-N3-C4 0°; C2-N3-C4-C5 180°; O1-C2-C9-C10 155°; hydrogen bond N3-H···O11 1.88 Å,0.00
2,O1-C2-N3-C4 -1°; C2-N3-C4-C5 -179°; O1-C2-C9-C10 156°; hydrogen bond N3-H···O11 1.89 Å,2.47
3,O1-C2-N3-C4 2°; C2-N3-C4-C5 178°; O1-C2-C9-C10 156°; hydrogen bond N3-H···O11 1.88 Å,2.48
4,O1-C2-N3-C4 0°; C2-N3-C4-C5 -6°; O1-C2-C9-C10 152°; hydrogen bond N3-H···O11 1.87 Å,7.57
5,O1-C2-N3-C4 2°; C2-N3-C4-C5 179°; O1-C2-C9-C10 -78°,13.70

O=C(Nc1ccsc1)[C@H]1COC[C@@H]2NCC[C@@H]2C1

conformer,shape,relative energy (kJ/mol)
1,O1-C2-N3-C4 2°; C2-N3-C4-C5 176°; O1-C2-C9-C10 156°; hydrogen bond N3-H···O11 1.97 Å,0.00
2,O1-C2-N3-C4 -1°; C2-N3-C4-C5 -179°; O1-C2-C9-C10 -58°,7.03
3,O1-C2-N3-C4 2°; C2-N3-C4-C5 179°; O1-C2-C9-C10 -81°,14.90
4,O1-C2-N3-C4 2°; C2-N3-C4-C5 -179°; O1-C2-C9-C10 -71°,14.99